## Calculated enthalpies of isomers (gas phase, 298.15 K)

### C10H16N6S (±0.7 kcal/mol)

| isomer | relative enthalpy (kcal/mol) |
| --- | --- |
| Nc1cnnnc1/N=N/[C@H]1CCCCCSC1 | 37.3 |
| C(=N\[C@]12CCCN[C@H]1CSCC2)/c1nnn[nH]1 | 0.0 |

### C2H4BrNO (±0.15 kcal/mol)

| isomer | relative enthalpy (kcal/mol) |
| --- | --- |
| N[C@H]1O[C@@H]1Br | 0.7 |
| N[C@H]1O[C@H]1Br | 0.0 |

### C9H11NO3S2 (±0.7 kcal/mol)

| isomer | relative enthalpy (kcal/mol) |
| --- | --- |
| CS(=O)(=O)c1cccc(NC(=O)CS)c1 | 0.0 |
| CSc1cccc(S(=O)(=O)NCC=O)c1 | 19.6 |
| CS(=O)(=O)CC(=S)OCc1ccncc1 | 24.8 |

### C6H14BBrN2O4S (±0.2 kcal/mol)

| isomer | relative enthalpy (kcal/mol) |
| --- | --- |
| N[C@]1(S(N)(=O)=O)CC[C@@H](Br)[C@@H](B(O)O)C1 | 0.0 |
| N[C@]1(S(N)(=O)=O)CC[C@H](Br)[C@@H](B(O)O)C1 | 0.2 |
| N[C@]1(S(N)(=O)=O)CC[C@H](Br)[C@H](B(O)O)C1 | 3.8 |
| N[C@]1(S(N)(=O)=O)CC[C@@H](Br)[C@H](B(O)O)C1 | 4.3 |

### C17H29NO4S (±0.3 kcal/mol)

| isomer | relative enthalpy (kcal/mol) |
| --- | --- |
| CO[C@H]1[C@H](CCO)C[C@@H](CS[C@@H]2CC[C@H]3CCC[C@H]32)N1C(=O)O | 0.0 |
| CO[C@H]1[C@H](CCO)C[C@H](CS[C@H]2CC[C@H]3CCC[C@@H]32)N1C(=O)O | 12.3 |
| CO[C@H]1[C@H](CCO)C[C@H](CS[C@H]2CC[C@@H]3CCC[C@H]32)N1C(=O)O | 11.3 |
| CO[C@H]1[C@H](CCO)C[C@@H](CS[C@H]2CC[C@@H]3CCC[C@@H]32)N1C(=O)O | 1.4 |

### C11H13ClF2N2OS2 (±0.3 kcal/mol)

| isomer | relative enthalpy (kcal/mol) |
| --- | --- |
| FC(F)c1nc2c([nH]1)CO[C@H](Cl)[C@H]2C[C@H]1CCSS1 | 0.5 |
| FC(F)c1nc2c([nH]1)CO[C@H](Cl)[C@@H]2C[C@H]1CCSS1 | 0.2 |
| FC(F)c1nc2c([nH]1)CO[C@H](Cl)[C@H]2C[C@@H]1CCSS1 | 0.0 |
| FC(F)c1nc2c([nH]1)CO[C@H](Cl)[C@@H]2C[C@@H]1CCSS1 | 0.9 |